**Bond strengths, calculated (gas phase, 298.15 K, some bonds left out, ±2 kJ/mol)**

C[Si](C)(C)c1cc(-c2cccs2)on1:

| bond | radicals formed | bond dissociation enthalpy (kJ/mol) |
| --- | --- | --- |
| C-Si | methyl radical ([CH3]) + C[Si](C)c1cc(-c2cccs2)on1 | 386 |
| C-H | [CH2][Si](C)(C)c1cc(-c2cccs2)on1 + hydrogen atom ([H]) | 426 |
| C-Si | C[Si](C)C + [c]1cc(-c2cccs2)on1 | 461 |
| C-H | C[Si](C)(C)c1cc(-c2c[c]cs2)on1 + hydrogen atom ([H]) | 485 |
| C-H | C[Si](C)(C)c1cc(-c2[c]ccs2)on1 + hydrogen atom ([H]) | 486 |
| C-H | C[Si](C)(C)c1cc(-c2cc[c]s2)on1 + hydrogen atom ([H]) | 493 |
| C-H | C[Si](C)(C)c1[c]c(-c2cccs2)on1 + hydrogen atom ([H]) | 504 |
| C-C | C[Si](C)(C)c1c[c]on1 + [c]1cccs1 | 544 |

CC(=O)CCBc1ccc([N+](=O)[O-])cc1:

| bond | radicals formed | bond dissociation enthalpy (kJ/mol) |
| --- | --- | --- |
| C-C | [CH2]C(C)=O + [CH2]Bc1ccc([N+](=O)[O-])cc1 | 315 |
| C-C | methyl radical ([CH3]) + O=[C]CCBc1ccc([N+](=O)[O-])cc1 | 354 |
| C-H | CC(=O)[CH]CBc1ccc([N+](=O)[O-])cc1 + hydrogen atom ([H]) | 372 |
| C-H | CC(=O)C[CH]Bc1ccc([N+](=O)[O-])cc1 + hydrogen atom ([H]) | 375 |
| C-H | [CH2]C(=O)CCBc1ccc([N+](=O)[O-])cc1 + hydrogen atom ([H]) | 403 |
| C-B | [CH2]CC(C)=O + [BH]c1ccc([N+](=O)[O-])cc1 | 433 |
| B-H | CC(=O)CC[B]c1ccc([N+](=O)[O-])cc1 + hydrogen atom ([H]) | 438 |
| C-H | CC(=O)CCBc1[c]cc([N+](=O)[O-])cc1 + hydrogen atom ([H]) | 470 |
| C-H | CC(=O)CCBc1c[c]c([N+](=O)[O-])cc1 + hydrogen atom ([H]) | 483 |
| C-B | [BH]CCC(C)=O + O=[N+]([O-])c1cc[c]cc1 | 495 |

CN(C)C1CC(Br)C(=O)O1:

| bond | radicals formed | bond dissociation enthalpy (kJ/mol) |
| --- | --- | --- |
| C-Br | CN(C)C1C[CH]C(=O)O1 + bromine atom ([Br]) | 258 |
| C-N | methyl radical ([CH3]) + C[N]C1CC(Br)C(=O)O1 | 340 |
| C-N | C[N]C + O=C1O[CH]CC1Br | 353 |
| C-H | CN(C)C1C[C](Br)C(=O)O1 + hydrogen atom ([H]) | 381 |
| C-H | [CH2]N(C)C1CC(Br)C(=O)O1 + hydrogen atom ([H]) | 396 |
| C-H | CN(C)[C]1CC(Br)C(=O)O1 + hydrogen atom ([H]) | 397 |
| C-H | CN(C)C1[CH]C(Br)C(=O)O1 + hydrogen atom ([H]) | 402 |